Proton affinities, computed (isolated molecules, 298.15 K, ±2 kJ/mol):

**C=CCCP(=O)(OC)OC**

{"ion_formed": "C=CCCP(=[OH+])(OC)OC", "atom": "O", "proton_affinity_kj_per_mol": 914}
{"ion_formed": "C=CCCP(=O)(OC)[OH+]C", "atom": "O", "proton_affinity_kj_per_mol": 804}

**C=CCOP(C)(=O)OC**

{"ion_formed": "C=CCOP(C)(=[OH+])OC", "atom": "O", "proton_affinity_kj_per_mol": 906}
{"ion_formed": "C=CC[OH+]P(C)(=O)OC", "atom": "O", "proton_affinity_kj_per_mol": 786}
{"ion_formed": "C=CCOP(C)(=O)[OH+]C", "atom": "O", "proton_affinity_kj_per_mol": 777}

**CCCOP(C)(=O)OC**

{"ion_formed": "CCCOP(C)(=[OH+])OC", "atom": "O", "proton_affinity_kj_per_mol": 901}
{"ion_formed": "CCC[OH+]P(C)(=O)OC", "atom": "O", "proton_affinity_kj_per_mol": 790}
{"ion_formed": "CCCOP(C)(=O)[OH+]C", "atom": "O", "proton_affinity_kj_per_mol": 783}

**COCOP(C)(=O)OC**

{"ion_formed": "COCOP(C)(=[OH+])OC", "atom": "O", "proton_affinity_kj_per_mol": 900}
{"ion_formed": "COCOP(C)(=O)[OH+]C", "atom": "O", "proton_affinity_kj_per_mol": 803}
{"ion_formed": "COC[OH+]P(C)(=O)OC", "atom": "O", "proton_affinity_kj_per_mol": 778}

**COP(=O)(CBr)OC**

{"ion_formed": "COP(=[OH+])(CBr)OC", "atom": "O", "proton_affinity_kj_per_mol": 878}
{"ion_formed": "COP(=O)(CBr)[OH+]C", "atom": "O", "proton_affinity_kj_per_mol": 766}

**COP(=O)(CC(F)F)OC**

{"ion_formed": "COP(=[OH+])(CC(F)F)OC", "atom": "O", "proton_affinity_kj_per_mol": 880}
{"ion_formed": "COP(=O)(CC(F)F)[OH+]C", "atom": "O", "proton_affinity_kj_per_mol": 771}